# Computed isomers (isolated molecules, 298.15 K)

## C6H11NO2S (±0.8 kJ/mol)

isomer	ΔH relative to the lowest isomer listed (kJ/mol)
CS[C@H](O)/C=C/C(=O)CN	0.0
CS[C@H](O)/C=C\C(=O)CN	11.9

## C10H12O3 (±2 kJ/mol)

isomer	ΔH relative to the lowest isomer listed (kJ/mol)
C#C[C@H]1CCC(=O)[C@H](OC(C)=O)C1	127.9
CC#C[C@H]1CC[C@H](C(=O)OC)C1=O	148.8
Cc1ccc(COCC(=O)O)cc1	0.0
C#CC[C@H]1CC[C@H](C(=O)OC)C1=O	155.3
C#CC[C@H]1CC[C@H](OC(C)=O)C1=O	144.1
OO[C@H]1C[C@@H](c2ccccc2)CO1	270.6
CC#C[C@H]1CC[C@H](CC(=O)O)C1=O	92.7
C#C[C@H]1C[C@H](C(=O)OC)CCC1=O	148.2

## C13H17NO2 (±3 kJ/mol)

isomer	ΔH relative to the lowest isomer listed (kJ/mol)
CC[C@]1(C(=O)O)C[C@@H]1N(C)c1ccccc1	107.3
CC(=O)O[C@H]1CCN(Cc2ccccc2)C1	66.9
CC(C)(C)c1cccc(/C=C/C[N+](=O)[O-])c1	343.5
CC(=O)CC(=O)Nc1cccc(C(C)C)c1	0.0

## C4H6FNO (±1.4 kJ/mol)

isomer	ΔH relative to the lowest isomer listed (kJ/mol)
O=CC/N=C/CF	94.6
C=NC(=O)CCF	45.6
N#CC[C@H](O)CF	15.3
CC(=O)/N=C/CF	31.8
O=CC/C=N/CF	67.0
CCC(=O)/N=C/F	0.0
COC[C@H](F)C#N	90.7
CO[C@H](C#N)CF	83.0

## C13H21ClN2O4 (±1.3 kJ/mol)

isomer	ΔH relative to the lowest isomer listed (kJ/mol)
C#C[C@H]([C@H](CO)OCC)[C@@]1(C(N)=O)CC[C@](Cl)(OC)N1	0.0
C#C[C@H]([C@H](CO)OCC)[C@]1(C(N)=O)CC[C@@](Cl)(OC)N1	3.7
C#C[C@H]([C@H](CO)OCC)[C@]1(C(N)=O)CC[C@](Cl)(OC)N1	18.0
C#C[C@H]([C@H](CO)OCC)[C@@]1(C(N)=O)CC[C@@](Cl)(OC)N1	8.6

## C10H20OSi (±0.9 kJ/mol)

isomer	ΔH relative to the lowest isomer listed (kJ/mol)
C=C[C@H](O)C[C@@H](C=C)[Si](C)(C)C	1.6
C=C[C@H](O)C[C@H](C=C)[Si](C)(C)C	0.0

## C10H10N2 (±0.9 kJ/mol)

isomer	ΔH relative to the lowest isomer listed (kJ/mol)
C[C@H]1N[C@H]1c1ccc(C#N)cc1	1.1
C[C@H]1N[C@@H]1c1ccc(C#N)cc1	0.0

## C8H12F3NO3 (±1 kJ/mol)

isomer	ΔH relative to the lowest isomer listed (kJ/mol)
CC[C@H]1CC[C@](O)(C(F)(F)F)[C@H]1[N+](=O)[O-]	5.8
CC[C@H]1CC[C@@](O)(C(F)(F)F)[C@@H]1[N+](=O)[O-]	0.0
CC[C@H]1CC[C@@](O)(C(F)(F)F)[C@H]1[N+](=O)[O-]	16.5
CC[C@H]1CC[C@](O)(C(F)(F)F)[C@@H]1[N+](=O)[O-]	12.7